**Reaction enthalpies from bond strengths, calculated (gas phase, 298.15 K, bond dissociation enthalpies in kcal/mol, ±0.5 kcal/mol)**

OCNC(=S)NF + ClCl → OC(Cl)NC(=S)NF + Cl: ΔH -28.5 kcal/mol
  broken: C-H in OCNC(=S)NF 95.8, Cl-Cl in ClCl 57.8
  formed: C-Cl in OC(Cl)NC(=S)NF 79.1, H-Cl in Cl 103.0